Conformers, computed (isolated molecules, atoms numbered as in the SMILES, hydrogens last, ±0.004 eV)

OC[C@H](O)c1ccc(F)cc1

conformer,shape,ΔE (eV)
1,H12-O1-C2-C3 52°; O1-C2-C3-O4 -60°; C2-C3-O4-H16 174°; C2-C3-C5-C6 79°,0.000
2,H12-O1-C2-C3 167°; O1-C2-C3-O4 -58°; C2-C3-O4-H16 45°; C2-C3-C5-C6 -86°; hydrogen bond O4-H···O1 2.20 Å,0.019
3,H12-O1-C2-C3 67°; O1-C2-C3-O4 56°; C2-C3-O4-H16 -35°; C2-C3-C5-C6 -70°; hydrogen bond O4-H···O1 2.22 Å,0.029
4,H12-O1-C2-C3 -76°; O1-C2-C3-O4 -53°; C2-C3-O4-H16 39°; C2-C3-C5-C6 94°; hydrogen bond O4-H···O1 2.21 Å,0.029
5,H12-O1-C2-C3 -50°; O1-C2-C3-O4 52°; C2-C3-O4-H16 -162°; C2-C3-C5-C6 -141°; hydrogen bond O1-H···O4 2.21 Å,0.075

O=C(CS)CCCO

conformer,shape,ΔE (eV)
1,O1-C2-C3-S4 113°; C2-C3-S4-H11 -63°; O1-C2-C5-C6 -70°; C2-C5-C6-C7 48°; C5-C6-C7-O8 50°; hydrogen bond O8-H···O1 2.10 Å,0.000
2,O1-C2-C3-S4 -103°; C2-C3-S4-H11 62°; O1-C2-C5-C6 -82°; C2-C5-C6-C7 52°; C5-C6-C7-O8 49°; hydrogen bond O8-H···O1 2.15 Å,0.002
3,O1-C2-C3-S4 -95°; C2-C3-S4-H11 61°; O1-C2-C5-C6 0°; C2-C5-C6-C7 -73°; C5-C6-C7-O8 -60°,0.012
4,O1-C2-C3-S4 93°; C2-C3-S4-H11 -60°; O1-C2-C5-C6 -3°; C2-C5-C6-C7 -64°; C5-C6-C7-O8 91°; hydrogen bond O8-H···O1 1.91 Å,0.014
5,O1-C2-C3-S4 18°; C2-C3-S4-H11 -22°; O1-C2-C5-C6 13°; C2-C5-C6-C7 70°; C5-C6-C7-O8 60°,0.015